# Bond dissociation enthalpies (computed, isolated molecules, 298.15 K, ±0.4 kcal/mol)

## NC(=O)C1C2C=CC21

bond: radicals formed | bond dissociation enthalpy (kcal/mol)
C-N: amino radical ([NH2]) + O=[C]C1C2C=CC12 | 98.8
C-C: N[C]=O + [CH]1C2C=CC12 | 94.2
N-H: [NH]C(=O)C1C2C=CC21 + hydrogen atom ([H]) | 112.3
C-H: NC(=O)[C]1C2C=CC12 + hydrogen atom ([H]) | 103.3
C-H: NC(=O)C1[C]2C=CC21 + hydrogen atom ([H]) | 112.9
C-H: NC(=O)C1C2[C]=CC21 + hydrogen atom ([H]) | 110.3

## NC1C2C=CC12

C-N: amino radical ([NH2]) + [CH]1C2C=CC12 | 94.1
N-H: [NH]C1C2C=CC12 + hydrogen atom ([H]) | 96.7
C-H: N[C]1C2C=CC12 + hydrogen atom ([H]) | 98.8
C-H: NC1[C]2C=CC21 + hydrogen atom ([H]) | 111.0
C-H: NC1C2[C]=CC12 + hydrogen atom ([H]) | 109.6

## O=C(O)C1C2C=CC21

C-O: O=[C]C1C2C=CC12 + hydroxyl radical ([OH]) | 109.1
C-C: O=[C]O + [CH]1C2C=CC12 | 99.3
O-H: [O]C(=O)C1C2C=CC21 + hydrogen atom ([H]) | 110.1
C-H: O=C(O)[C]1C2C=CC12 + hydrogen atom ([H]) | 103.7
C-H: O=C(O)C1[C]2C=CC21 + hydrogen atom ([H]) | 113.8
C-H: O=C(O)C1C2[C]=CC21 + hydrogen atom ([H]) | 110.8

## O=CC1C2C=CC12

C-C: formyl radical ([CH]=O) + [CH]1C2C=CC12 | 89.9
C-H: O=[C]C1C2C=CC12 + hydrogen atom ([H]) | 88.9
C-H: O=C[C]1C2C=CC12 + hydrogen atom ([H]) | 100.1
C-H: O=CC1[C]2C=CC21 + hydrogen atom ([H]) | 112.4
C-H: O=CC1C2[C]=CC21 + hydrogen atom ([H]) | 110.7